## Conformers, calculated (isolated molecules, atoms numbered as in the SMILES, hydrogens last, machine-learned potential, ±0.1 kcal/mol)

### CN[C@@H]1C[C@@H]2OCCCCC[C@H]2N1C=O

{"conformer": "1", "shape": "C1-N2-C3-C4 69°; C12-N13-C14-O15 178°", "energy_above_the_lowest_kcal_per_mol": 0.00}
{"conformer": "2", "shape": "C1-N2-C3-C4 -68°; C12-N13-C14-O15 -178°", "energy_above_the_lowest_kcal_per_mol": 0.83}
{"conformer": "3", "shape": "C1-N2-C3-C4 62°; C12-N13-C14-O15 1°", "energy_above_the_lowest_kcal_per_mol": 2.27}
{"conformer": "4", "shape": "C1-N2-C3-C4 -71°; C12-N13-C14-O15 0°", "energy_above_the_lowest_kcal_per_mol": 2.56}
{"conformer": "5", "shape": "C1-N2-C3-C4 70°; C12-N13-C14-O15 -177°", "energy_above_the_lowest_kcal_per_mol": 3.94}

### CN[C@@H]1C[C@H]2OCCCCC[C@@H]2N1C=O

{"conformer": "1", "shape": "C1-N2-C3-C4 62°; C12-N13-C14-O15 175°", "energy_above_the_lowest_kcal_per_mol": 0.00}
{"conformer": "2", "shape": "C1-N2-C3-C4 -80°; C12-N13-C14-O15 -7°", "energy_above_the_lowest_kcal_per_mol": 0.09}
{"conformer": "3", "shape": "C1-N2-C3-C4 62°; C12-N13-C14-O15 -10°", "energy_above_the_lowest_kcal_per_mol": 1.76}
{"conformer": "4", "shape": "C1-N2-C3-C4 -69°; C12-N13-C14-O15 -5°", "energy_above_the_lowest_kcal_per_mol": 1.88}
{"conformer": "5", "shape": "C1-N2-C3-C4 60°; C12-N13-C14-O15 -9°", "energy_above_the_lowest_kcal_per_mol": 2.61}

### CN[C@@H]1C[C@H]2OCCCCC[C@H]2N1C=O

{"conformer": "1", "shape": "C1-N2-C3-C4 62°; C12-N13-C14-O15 180°", "energy_above_the_lowest_kcal_per_mol": 0.00}
{"conformer": "2", "shape": "C1-N2-C3-C4 -80°; C12-N13-C14-O15 -176°", "energy_above_the_lowest_kcal_per_mol": 0.20}
{"conformer": "3", "shape": "C1-N2-C3-C4 62°; C12-N13-C14-O15 173°", "energy_above_the_lowest_kcal_per_mol": 0.80}
{"conformer": "4", "shape": "C1-N2-C3-C4 -83°; C12-N13-C14-O15 -1°", "energy_above_the_lowest_kcal_per_mol": 1.30}
{"conformer": "5", "shape": "C1-N2-C3-C4 -178°; C12-N13-C14-O15 -179°", "energy_above_the_lowest_kcal_per_mol": 1.74}

### CN[C@@H]1CC[C@@H](B(O)O)CO1

{"conformer": "1", "shape": "C1-N2-C3-C4 -178°; C5-C6-B7-O8 4°; C6-B7-O8-H22 0°; C6-B7-O9-H23 1°; N2 on C3 equatorial; B7 on C6 equatorial", "energy_above_the_lowest_kcal_per_mol": 0.00}
{"conformer": "2", "shape": "C1-N2-C3-C4 -178°; C5-C6-B7-O8 -31°; C6-B7-O8-H22 -177°; C6-B7-O9-H23 178°; N2 on C3 equatorial; B7 on C6 equatorial", "energy_above_the_lowest_kcal_per_mol": 0.28}
{"conformer": "3", "shape": "C1-N2-C3-C4 -178°; C5-C6-B7-O8 117°; C6-B7-O8-H22 -180°; C6-B7-O9-H23 179°; N2 on C3 equatorial; B7 on C6 equatorial", "energy_above_the_lowest_kcal_per_mol": 0.38}
{"conformer": "4", "shape": "C1-N2-C3-C4 -168°; C5-C6-B7-O8 166°; C6-B7-O8-H22 179°; C6-B7-O9-H23 2°; N2 on C3 equatorial; B7 on C6 equatorial", "energy_above_the_lowest_kcal_per_mol": 0.44}
{"conformer": "5", "shape": "C1-N2-C3-C4 -169°; C5-C6-B7-O8 144°; C6-B7-O8-H22 178°; C6-B7-O9-H23 -178°; N2 on C3 equatorial; B7 on C6 equatorial", "energy_above_the_lowest_kcal_per_mol": 3.14}